# Calculated isomers (isolated molecules, 298.15 K)

## C11H16N2O (±0.2 kcal/mol)

isomer: enthalpy above the lowest of these (kcal/mol)
CN(/C=C/Oc1ccccc1)CCN: 0.3
CN(/C=C\Oc1ccccc1)CCN: 0.0

## C8H16ClNO2S (±0.2 kcal/mol)

NS(=O)(=O)[C@@H]1CCCCC[C@H](Cl)C1: 0.0
NS(=O)(=O)[C@@H]1CCCCC[C@@H](Cl)C1: 0.6

## C6H7NO3S (±0.2 kcal/mol)

C#C/C=N\OC(=O)C[S@@](C)=O: 0.0
C#C/C=N/OC(=O)C[S@@](C)=O: 0.3

## C9H12 (±0.19 kcal/mol)

CC#C/C=C/C=C/CC: 0.3
CC#C/C=C/C=C\CC: 1.5
CC#C/C=C\C=C\CC: 0.0
CC#C/C=C\C=C/CC: 1.4

## C11H17NO3 (±0.7 kcal/mol)

COCCOCOCc1ccc(N)cc1: 62.5
O=C(O)[C@@H](CC1CC1)C(=O)NCC1CC1: 48.2
CN(C)COCOCOc1ccccc1: 66.2
C#CCNC(=O)[C@@H](COC(C)=O)C(C)C: 54.1
C[C@@H](CN(C)C)OC(=O)Cc1ccco1: 52.2
CC(=O)C[C@@H]1C(=O)NC(=O)[C@H]1C(C)(C)C: 0.0

## C15H23BO5S (±0.3 kcal/mol)

C[C@@H](c1ccccc1B(O)O)[C@@]1(C)CC[C@H](S(C)(=O)=O)CO1: 1.1
C[C@@H](c1ccccc1B(O)O)[C@]1(C)CC[C@@H](S(C)(=O)=O)CO1: 0.0